# Computed enthalpies of isomers (gas phase, 298.15 K, machine-learned potential, ±0.2 kcal/mol)

## C11H15NOS

isomer	enthalpy above the lowest of these (kcal/mol)
C=C[C@H](N/C=C/CCO)c1cccs1	1.0
C=C[C@H](N/C=C\CCO)c1cccs1	0.0

## C9H13ClO

isomer	enthalpy above the lowest of these (kcal/mol)
C=CC[C@H]1CC[C@@H](CCl)C1=O	0.4
C=CC[C@H]1CC[C@H](CCl)C1=O	0.0

## C14H16O3

isomer	enthalpy above the lowest of these (kcal/mol)
O[C@@H](Cc1ccccc1)[C@H](O)Cc1ccco1	0.5
O[C@H](Cc1ccccc1)[C@H](O)Cc1ccco1	0.0